Relaxed molecules, calculated positions (Å). Atoms in the order of the SMILES, hydrogens last

[N-]=[N+]=CC(=O)CC(F)(F)F

| atom | x (Å) | y (Å) | z (Å) |
| --- | --- | --- | --- |
| N1 | 0.506 | -1.977 | 3.164 |
| N2 | 0.368 | -1.157 | 2.408 |
| C3 | 0.238 | -0.247 | 1.465 |
| C4 | 0.638 | -0.660 | 0.140 |
| O5 | 1.090 | -1.765 | -0.104 |
| C6 | 0.497 | 0.378 | -0.964 |
| C7 | -0.929 | 0.773 | -1.249 |
| F8 | -1.706 | -0.287 | -1.473 |
| F9 | -0.996 | 1.558 | -2.329 |
| F10 | -1.475 | 1.460 | -0.233 |
| H11 | -0.187 | 0.695 | 1.755 |
| H12 | 1.042 | 1.286 | -0.712 |
| H13 | 0.912 | -0.055 | -1.870 |

Double bonds: N1=N2, N2=C3, C4=O5

O=C=C(Cc1ccncc1)OC(F)(F)F

| atom | x (Å) | y (Å) | z (Å) |
| --- | --- | --- | --- |
| O1 | 1.848 | 1.946 | 0.196 |
| C2 | 1.617 | 0.812 | 0.267 |
| C3 | 1.352 | -0.483 | 0.362 |
| C4 | 0.071 | -1.111 | -0.099 |
| C5 | -0.862 | -0.061 | -0.637 |
| C6 | -0.841 | 0.304 | -1.979 |
| C7 | -1.688 | 1.314 | -2.418 |
| N8 | -2.532 | 1.973 | -1.619 |
| C9 | -2.542 | 1.620 | -0.332 |
| C10 | -1.735 | 0.623 | 0.202 |
| O11 | 2.393 | -1.315 | 0.802 |
| C12 | 2.456 | -1.477 | 2.146 |
| F13 | 3.417 | -2.341 | 2.396 |
| F14 | 1.315 | -1.945 | 2.653 |
| F15 | 2.728 | -0.338 | 2.776 |
| H16 | -0.397 | -1.638 | 0.735 |
| H17 | 0.298 | -1.847 | -0.873 |
| H18 | -0.178 | -0.191 | -2.676 |
| H19 | -1.689 | 1.610 | -3.459 |
| H20 | -3.232 | 2.162 | 0.303 |
| H21 | -1.791 | 0.384 | 1.255 |

Double bonds: O1=C2, C2=C3
Aromatic bonds: C5:C6, C5:C10, C6:C7, C7:N8, N8:C9, C9:C10